Conformers of SC[C@H]1CCC[C@@H]2N[C@@H]12, calculated (gas phase, atoms numbered as in the SMILES, hydrogens last, machine-learned potential, ±0.004 eV):

conformer	shape	energy above the lowest (eV)
1	H10-S1-C2-C3 66°; S1-C2-C3-C4 177°	0.000
2	H10-S1-C2-C3 63°; S1-C2-C3-C4 61°	0.071
3	H10-S1-C2-C3 -66°; S1-C2-C3-C4 -63°	0.083
4	H10-S1-C2-C3 178°; S1-C2-C3-C4 63°	0.095
5	H10-S1-C2-C3 175°; S1-C2-C3-C4 167°	0.130